Enthalpies of isomers, calculated (gas phase, 298.15 K, machine-learned potential, ±1.2 kJ/mol)

C15H17N3O2S

isomer: relative enthalpy (kJ/mol)
C/C(=N\c1ccc(CCO)c(S)n1)c1ccc(NO)cc1: 0.0
C/C(=N/c1ccc(CCO)c(S)n1)c1ccc(NO)cc1: 3.3

C13H15ClS

C=C[C@@H](S)C[C@H](C=C)c1ccc(Cl)cc1: 0.3
C=C[C@@H](S)C[C@@H](C=C)c1ccc(Cl)cc1: 0.0